Conformers, calculated (gas phase, atoms numbered as in the SMILES, hydrogens last, machine-learned potential, ±0.4 kJ/mol)

**CS/C=C\[C@@H](O)[SiH3]**

conformer: shape | energy above the lowest (kJ/mol)
1: C1-S2-C3-C4 -155°; C3-C4-C5-O6 144°; C4-C5-O6-H14 -58° | 0.0
2: C1-S2-C3-C4 -152°; C3-C4-C5-O6 149°; C4-C5-O6-H14 178° | 4.3
3: C1-S2-C3-C4 -154°; C3-C4-C5-O6 147°; C4-C5-O6-H14 70° | 7.0

**O=C[C@@H]1[C@@H](CO[C@@H]2CCC[C@H]2/C=N\O)N[C@]2(OC(F)(F)F)CC[C@@H]12**

1: O1-C2-C3-C4 -119°; C3-C4-C5-O6 174°; C4-C5-O6-C7 -168°; C5-O6-C7-C8 -86°; C10-C11-C12-N13 -150° | 0.0
2: O1-C2-C3-C4 114°; C3-C4-C5-O6 -60°; C4-C5-O6-C7 175°; C5-O6-C7-C8 -171°; C10-C11-C12-N13 -126° | 3.1
3: O1-C2-C3-C4 104°; C3-C4-C5-O6 66°; C4-C5-O6-C7 -167°; C5-O6-C7-C8 -165°; C10-C11-C12-N13 -134° | 5.9
4: O1-C2-C3-C4 65°; C3-C4-C5-O6 -60°; C4-C5-O6-C7 178°; C5-O6-C7-C8 -73°; C10-C11-C12-N13 -72° | 6.9
5: O1-C2-C3-C4 -16°; C3-C4-C5-O6 167°; C4-C5-O6-C7 61°; C5-O6-C7-C8 178°; C10-C11-C12-N13 56° | 8.2

**O=C[C@@H]1[C@@H](CO[C@H]2CCC[C@H]2/C=N\O)N[C@@]2(OC(F)(F)F)CC[C@@H]12**

1: O1-C2-C3-C4 -130°; C3-C4-C5-O6 -67°; C4-C5-O6-C7 167°; C5-O6-C7-C8 143°; C10-C11-C12-N13 -166° | 0.0
2: O1-C2-C3-C4 129°; C3-C4-C5-O6 178°; C4-C5-O6-C7 -178°; C5-O6-C7-C8 78°; C10-C11-C12-N13 -84° | 7.2
3: O1-C2-C3-C4 138°; C3-C4-C5-O6 -62°; C4-C5-O6-C7 180°; C5-O6-C7-C8 86°; C10-C11-C12-N13 -166° | 8.7
4: O1-C2-C3-C4 127°; C3-C4-C5-O6 -65°; C4-C5-O6-C7 177°; C5-O6-C7-C8 168°; C10-C11-C12-N13 -127° | 8.9
5: O1-C2-C3-C4 130°; C3-C4-C5-O6 52°; C4-C5-O6-C7 167°; C5-O6-C7-C8 82°; C10-C11-C12-N13 -83° | 9.9